Tautomers, computed (isolated molecules, 298.15 K, ±2 kJ/mol)

tautomer A: tautomer B; ΔH (A to B) (kJ/mol); ΔG (A to B) (kJ/mol); B at equilibrium (%)
C=CC1CCC(=O)C(C(C)C)C1: C=CC1CC=C(O)C(C(C)C)C1; 41; 41; <1
C=CC1CCC(=O)C(C(C)C)C1: C=CC1CCC(O)=C(C(C)C)C1; 37; 36; <1